Calculated reaction thermochemistry (isolated molecules, 298.15 K, ±0.4 to 0.7 kcal/mol):

reaction,reaction enthalpy (kcal/mol),Gibbs energy of reaction (kcal/mol)
FC(F)(F)C=S + C -> CC=S + FC(F)F,-1.1,-2.5
FC(F)(F)C=S + C -> C=S + CC(F)(F)F,-3.6,-3.8
FC(F)C=S + C -> CC=S + FCF,2.0,0.6
FC(F)C=S + C -> C=S + CC(F)F,0.3,-0.6
FC(F)C=S + ClCl -> FC(F)(Cl)C=S + Cl,-27.9,-27.1
FCC=S + C -> CC=S + CF,2.2,1.4
FCC=S + ClCl -> FC(Cl)C=S + Cl,-29.1,-28.4
FCC=S + C -> C=S + CCF,4.2,3.5
Fc1ccc(C=S)cc1 + O[N+](=O)[O-] -> O=[N+]([O-])c1cc(F)ccc1C=S + O,-22.9,-21.5
Fc1ccc(C=S)cc1 + ClCl -> Fc1ccc(C=S)cc1Cl + Cl,-26.1,-25.6
Fc1ccc(C=S)cc1 + C -> C=S + Cc1ccc(F)cc1,11.9,9.9
Fc1ccc(C=S)cc1 + ClCl -> Fc1ccc(C=S)c(Cl)c1 + Cl,-27.1,-26.7
Fc1ccc(C=S)cc1 + O[N+](=O)[O-] -> O=[N+]([O-])c1cc(C=S)ccc1F + O,-21.9,-20.6
O=C(O)C=S + CN -> CNC(=O)C=S + O,-11.2,-11.0
O=C(O)C=S + CO -> COC(=O)C=S + O,-4.1,-3.4
O=C(O)C=S + C -> C=S + CC(=O)O,1.1,-0.9
O=C(O)C=S -> C=S + O=C=O,-7.9,-18.0
O=C(O)C=S + C -> CC=S + O=CO,2.7,0.5
O=CC=S + [H][H] -> OCC=S,-21.6,-12.6
O=CC=S + C -> C=S + CC=O,4.6,3.2
O=CC=S + CN -> CN=CC=S + O,-9.1,-7.7
O=CC=S + C -> C=O + CC=S,7.1,5.9
O=CC=S + NO -> ON=CC=S + O,-17.6,-15.9
O=CC=S + OO -> O=C(O)C=S + O,-85.4,-83.7
O=CC=S + CO -> COC(O)C=S,-12.5,0.1
O=CC=S + C#N -> N#CC(O)C=S,-13.3,-2.3
O=[N+]([O-])C=S + 3 [H][H] -> NC=S + 2 O,-129.6,-125.7